Proton affinities of COc1ccon1, computed (isolated molecules, 298.15 K, ±0.4 kcal/mol):

ion formed     atom  proton affinity (kcal/mol)
COc1cco[nH+]1  N     207.9
C[OH+]c1ccon1  O     172.1